# Enthalpies of homolysis, computed (gas phase, 298.15 K, from a machine-learned potential, ±0.5 kcal/mol)

## [N-]=[N+]=CCCCC1CC1

| bond | radicals formed | enthalpy of homolysis (kcal/mol) |
| --- | --- | --- |
| C-H | [N-]=[N+]=CCCCC1[CH]C1 + [H] (hydrogen atom) | 108.8 |
| C-H | [N-]=[N+]=CCCC[C]1CC1 + [H] (hydrogen atom) | 105.9 |
| C-H | [N-]=[N+]=CC[CH]CC1CC1 + [H] (hydrogen atom) | 99.4 |
| C-C | [CH2]CCC=[N+]=[N-] + [CH]1CC1 | 98.5 |
| C-H | [N-]=[N+]=CCC[CH]C1CC1 + [H] (hydrogen atom) | 96.4 |
| C-H | [N-]=[N+]=[C]CCCC1CC1 + [H] (hydrogen atom) | 95.3 |
| C-C | [CH2]CC=[N+]=[N-] + [CH2]C1CC1 | 87.1 |
| C-C | [CH]=[N+]=[N-] + [CH2]CCC1CC1 | 86.2 |
| C-H | [N-]=[N+]=C[CH]CCC1CC1 + [H] (hydrogen atom) | 73.2 |
| C-C | [CH2]C=[N+]=[N-] + [CH2]CC1CC1 | 71.3 |

## [N-]=[N+]=CCCCF

| bond | radicals formed | enthalpy of homolysis (kcal/mol) |
| --- | --- | --- |
| C-F | [CH2]CCC=[N+]=[N-] + [F] (fluorine atom) | 113.2 |
| C-H | [N-]=[N+]=CC[CH]CF + [H] (hydrogen atom) | 100.5 |
| C-H | [N-]=[N+]=CCC[CH]F + [H] (hydrogen atom) | 99.9 |
| C-H | [N-]=[N+]=[C]CCCF + [H] (hydrogen atom) | 95.9 |
| C-C | [CH2]CC=[N+]=[N-] + [CH2]F | 92.5 |
| C-C | [CH]=[N+]=[N-] + [CH2]CCF | 86.1 |
| C-H | [N-]=[N+]=C[CH]CCF + [H] (hydrogen atom) | 73.9 |
| C-C | [CH2]C=[N+]=[N-] + [CH2]CF | 72.2 |

## [N-]=[N+]=NC(=O)CCCCl

| bond | radicals formed | enthalpy of homolysis (kcal/mol) |
| --- | --- | --- |
| C-H | [N-]=[N+]=NC(=O)C[CH]CCl + [H] (hydrogen atom) | 99.9 |
| C-H | [N-]=[N+]=NC(=O)CC[CH]Cl + [H] (hydrogen atom) | 98.0 |
| C-H | [N-]=[N+]=NC(=O)[CH]CCCl + [H] (hydrogen atom) | 94.0 |
| C-C | [N-]=[N+]=N[C]=O + [CH2]CCCl | 91.2 |
| C-C | [CH2]CC(=O)N=[N+]=[N-] + [CH2]Cl | 89.4 |
| C-Cl | [CH2]CCC(=O)N=[N+]=[N-] + [Cl] (chlorine atom) | 85.9 |
| C-C | [CH2]C(=O)N=[N+]=[N-] + [CH2]CCl | 85.7 |
| C-N | [N]=[N+]=[N-] + O=[C]CCCCl | 78.9 |

## [N-]=[N+]=NC(=O)CCC[N+](=O)[O-]

| bond | radicals formed | enthalpy of homolysis (kcal/mol) |
| --- | --- | --- |
| C-H | [N-]=[N+]=NC(=O)C[CH]C[N+](=O)[O-] + [H] (hydrogen atom) | 100.6 |
| C-H | [N-]=[N+]=NC(=O)CC[CH][N+](=O)[O-] + [H] (hydrogen atom) | 97.9 |
| C-H | [N-]=[N+]=NC(=O)[CH]CC[N+](=O)[O-] + [H] (hydrogen atom) | 94.4 |
| C-C | [CH2]CC(=O)N=[N+]=[N-] + [CH2][N+](=O)[O-] | 91.1 |
| C-C | [N-]=[N+]=N[C]=O + [CH2]CC[N+](=O)[O-] | 90.9 |
| C-C | [CH2]C(=O)N=[N+]=[N-] + [CH2]C[N+](=O)[O-] | 87.0 |
| C-N | [N]=[N+]=[N-] + O=[C]CCC[N+](=O)[O-] | 79.3 |
| C-N | [CH2]CCC(=O)N=[N+]=[N-] + O=[N+][O-] | 62.7 |

## [N-]=[N+]=NCCCBr

| bond | radicals formed | enthalpy of homolysis (kcal/mol) |
| --- | --- | --- |
| C-H | [N-]=[N+]=NCC[CH]Br + [H] (hydrogen atom) | 99.5 |
| C-H | [N-]=[N+]=NC[CH]CBr + [H] (hydrogen atom) | 97.9 |
| C-H | [N-]=[N+]=N[CH]CCBr + [H] (hydrogen atom) | 91.5 |
| C-C | [CH2]CN=[N+]=[N-] + [CH2]Br | 91.3 |
| C-C | [CH2]N=[N+]=[N-] + [CH2]CBr | 79.9 |
| C-N | [N]=[N+]=[N-] + [CH2]CCBr | 73.0 |
| C-Br | [CH2]CCN=[N+]=[N-] + [Br] (bromine atom) | 72.0 |

## [N-]=[N+]=NCCCC1CC1

| bond | radicals formed | enthalpy of homolysis (kcal/mol) |
| --- | --- | --- |
| C-H | [N-]=[N+]=NCCCC1[CH]C1 + [H] (hydrogen atom) | 109.0 |
| C-H | [N-]=[N+]=NCCC[C]1CC1 + [H] (hydrogen atom) | 106.1 |
| C-H | [N-]=[N+]=NC[CH]CC1CC1 + [H] (hydrogen atom) | 99.6 |
| C-C | [CH2]CCN=[N+]=[N-] + [CH]1CC1 | 99.0 |
| C-H | [N-]=[N+]=NCC[CH]C1CC1 + [H] (hydrogen atom) | 97.1 |
| C-H | [N-]=[N+]=N[CH]CCC1CC1 + [H] (hydrogen atom) | 91.1 |
| C-C | [CH2]CN=[N+]=[N-] + [CH2]C1CC1 | 87.8 |
| C-C | [CH2]N=[N+]=[N-] + [CH2]CC1CC1 | 81.8 |
| C-N | [N]=[N+]=[N-] + [CH2]CCC1CC1 | 72.8 |